## Electron affinities of radicals, computed (isolated molecules, 298.15 K, ±2 kJ/mol)

| radical | anion | electron affinity (kJ/mol) |
| --- | --- | --- |
| CC(=O)CC(C)(C)C[O] | CC(=O)CC(C)(C)C[O-] | 228 |
| CC(=O)[CH]C(C)(C)CO | CC(=O)[CH-]C(C)(C)CO | 231 |
| [CH2]C(=O)CC(C)(C)CO | [CH2-]C(=O)CC(C)(C)CO | 238 |
| [CH2]C(=O)Oc1ccc(C=C)nn1 | C=Cc1ccc(OC([CH2-])=O)nn1 | 247 |
| [O]C(CF)C(O)F | [O-]C(CF)C(O)F | 314 |
| [O]C(F)C(O)CF | [O-]C(F)C(O)CF | 325 |